Reaction energies, calculated (isolated molecules, 298.15 K, ±0.6 kcal/mol)

reaction: heat of reaction (kcal/mol) | Gibbs energy of reaction (kcal/mol) | log10 K
C#CN1CCC(N)C1 + ClCl (chlorine) → C#CN1CC(N)C(Cl)C1 + Cl (hydrogen chloride): -30.3 | -29.6 | 21.7
C#CN1CCC(NC(C)=O)C1 + C (methane) → C#CN1CCC(NC=O)C1 + CC (ethane): 8.1 | 7.9 | -5.8
C#CN1CCC(O)C1 → C#CN1C=CCC1 + O (water): 7.6 | -3.5 | 2.6